# Calculated geometry of COC(=O)[C@@H](O)[C@@]1([C@@H](C)CO)CS[C@@H](O)[C@@H]1CCc1cncnn1, C15H23N3O5S (gas phase, Å, at the energy minimum)

47
COC(=O)[C@@H](O)[C@@]1([C@@H](C)CO)CS[C@@H](O)[C@@H]1CCc1cncnn1 C15H23N3O5S
C -1.365 2.565 0.034
C 0.534 -2.274 -1.869
O -2.801 -0.365 2.900
O 1.807 -0.090 1.776
C -0.948 -2.051 -1.804
C -0.609 1.522 2.912
C -1.052 0.685 1.708
H -2.985 0.090 0.886
H 1.086 2.351 1.222
C -0.582 1.259 0.346
N 2.412 -3.112 -0.854
H 0.251 0.137 -1.299
H 4.169 -2.862 -1.864
H -3.748 -0.447 3.021
H -1.822 2.991 0.924
H -2.433 -1.043 -0.633
C -1.345 -1.092 -0.674
N 1.095 -2.902 -0.841
H -1.111 1.144 3.800
C 0.924 1.653 0.399
H -1.290 -1.673 -2.769
C -0.750 0.302 -0.894
H -0.716 3.321 -0.402
C 3.105 -2.674 -1.897
H 2.565 -1.477 3.026
H -2.108 0.372 -2.617
C 2.713 -1.192 1.992
C 1.876 0.476 0.585
H 0.875 -1.295 -3.771
C -2.566 0.506 1.797
H 2.041 1.776 -1.157
H -0.626 -0.310 1.832
H 0.039 2.137 -2.360
H -1.003 -1.525 0.264
S -2.662 2.152 -1.151
H -0.884 2.572 2.793
H 3.735 -0.864 1.821
H 0.461 1.463 3.087
O 1.292 2.286 -0.815
O 2.638 0.136 -0.294
N 2.625 -2.028 -2.966
H -1.435 -3.013 -1.639
C -1.506 1.047 -2.011
H -3.049 1.474 1.968
C 1.321 -1.827 -2.939
H 2.473 -2.011 1.322
O -0.642 1.708 -2.897

Rotational constants (GHz): 0.314, 0.198, 0.171